Bond strengths of C=CC=COC(C=C)OC(F)(F)F, calculated (gas phase, 298.15 K, ±0.6 kcal/mol)

bond: radicals formed; bond dissociation enthalpy (kcal/mol)
C-F: C=CC=COC(C=C)O[C](F)F + [F] (fluorine atom); 127.6
C-C: [CH]=C (vinyl radical) + [CH]=COC(C=C)OC(F)(F)F; 117.9
C-H: [CH]=CC(OC=CC=C)OC(F)(F)F + [H] (hydrogen atom); 112.1
C-H: [CH]=CC=COC(C=C)OC(F)(F)F + [H] (hydrogen atom); 112.0
C-H: C=[C]C(OC=CC=C)OC(F)(F)F + [H] (hydrogen atom); 111.6
C-H: C=CC=[C]OC(C=C)OC(F)(F)F + [H] (hydrogen atom); 111.2
C-H: C=C[C]=COC(C=C)OC(F)(F)F + [H] (hydrogen atom); 104.1
C-O: C=CC=COC([O])C=C + F[C](F)F; 102.1
C-C: C=CC=CO[CH]OC(F)(F)F + [CH]=C (vinyl radical); 101.3
C-H: C=[C]C=COC(C=C)OC(F)(F)F + [H] (hydrogen atom); 101.2
C-O: [CH]=CC=C + C=CC([O])OC(F)(F)F; 99.7
C-H: C=CC=CO[C](C=C)OC(F)(F)F + [H] (hydrogen atom); 87.1
C-O: C=C[CH]OC=CC=C + [O]C(F)(F)F; 83.7
C-O: C=CC=C[O] + C=C[CH]OC(F)(F)F; 43.1